Computed geometry (isolated molecules, Å, at the energy minimum)

2-dimethylaminofuran (CN(C)c1ccco1), C6H9NO

Rotational constants (GHz): 4.609, 1.660, 1.272

17
CN(C)c1ccco1 C6H9NO
C -1.188 1.282 1.112
N -0.564 -0.017 0.902
C 0.379 -0.370 1.942
C -0.070 -0.231 -0.370
C 1.075 -0.802 -0.840
C 0.942 -0.813 -2.271
C -0.248 -0.240 -2.551
O -0.887 0.122 -1.393
H -1.934 1.460 0.344
H -0.454 2.097 1.090
H -1.679 1.277 2.082
H -0.115 -0.275 2.906
H 1.268 0.273 1.937
H 0.694 -1.404 1.814
H 1.901 -1.162 -0.256
H 1.650 -1.188 -2.988
H -0.770 -0.012 -3.461

COC(=O)c1ccc(-c2ccc(N)cc2)o1, C12H11NO3

Rotational constants (GHz): 1.892, 0.213, 0.192

27
COC(=O)c1ccc(-c2ccc(N)cc2)o1 C12H11NO3
C 3.012 3.189 3.688
O 1.813 2.543 3.250
C 1.950 1.859 2.100
O 2.980 1.774 1.480
C 0.681 1.247 1.713
C -0.561 1.244 2.274
C -1.383 0.474 1.409
C -0.581 0.061 0.379
C -0.821 -0.735 -0.813
C 0.205 -0.984 -1.729
C -0.030 -1.736 -2.868
C -1.298 -2.263 -3.126
N -1.550 -2.965 -4.303
C -2.325 -2.017 -2.211
C -2.087 -1.265 -1.073
O 0.679 0.529 0.559
H 3.363 3.886 2.932
H 2.742 3.713 4.597
H 3.789 2.455 3.883
H -0.835 1.737 3.189
H -2.429 0.257 1.530
H 1.191 -0.584 -1.543
H 0.774 -1.914 -3.570
H -0.740 -3.396 -4.716
H -2.327 -3.602 -4.254
H -3.314 -2.415 -2.397
H -2.897 -1.090 -0.378

COC(=O)c1ccc(C(=O)N=[N+]=[N-])o1, C7H5N3O4

Rotational constants (GHz): 2.171, 0.305, 0.268

19
COC(=O)c1ccc(C(=O)N=[N+]=[N-])o1 C7H5N3O4
C -3.204 -2.331 -0.110
O -1.992 -1.575 0.015
C -1.969 -0.460 -0.714
O -2.861 -0.078 -1.429
C -0.710 0.285 -0.559
C -0.323 1.456 -1.142
C 0.977 1.724 -0.645
C 1.273 0.692 0.201
C 2.452 0.393 1.014
O 2.577 -0.571 1.726
N 3.435 1.408 0.843
N 4.454 1.175 1.529
N 5.406 1.047 2.109
O 0.253 -0.193 0.262
H -4.052 -1.736 0.220
H -3.069 -3.197 0.526
H -3.355 -2.628 -1.144
H -0.911 2.032 -1.834
H 1.619 2.557 -0.867

COC(=O)c1ccc(C)o1, C7H8O3

Rotational constants (GHz): 3.190, 0.825, 0.661

18
COC(=O)c1ccc(C)o1 C7H8O3
C 2.766 1.223 1.865
O 1.781 0.570 1.058
C 0.609 1.214 1.004
O 0.376 2.254 1.571
C -0.375 0.518 0.176
C -1.659 0.855 -0.115
C -2.153 -0.179 -0.961
C -1.133 -1.067 -1.121
C -1.003 -2.337 -1.872
O -0.040 -0.655 -0.432
H 2.978 2.215 1.475
H 3.646 0.593 1.812
H 2.416 1.310 2.890
H -2.166 1.734 0.240
H -3.133 -0.260 -1.397
H -0.210 -2.267 -2.616
H -0.763 -3.161 -1.200
H -1.938 -2.560 -2.378

COC(=O)c1ccc(CC#N)o1, C8H7NO3

Rotational constants (GHz): 3.812, 0.407, 0.370

19
COC(=O)c1ccc(CC#N)o1 C8H7NO3
C -2.877 2.530 1.267
O -1.720 2.017 0.595
C -1.473 0.722 0.846
O -2.139 0.025 1.566
C -0.280 0.279 0.118
C 0.584 0.913 -0.719
C 1.550 -0.064 -1.106
C 1.190 -1.209 -0.470
C 1.759 -2.587 -0.435
C 2.943 -2.686 -1.286
N 3.877 -2.744 -1.962
O 0.081 -1.024 0.279
H -2.948 3.568 0.966
H -2.755 2.447 2.343
H -3.763 1.978 0.964
H 0.529 1.944 -1.014
H 2.393 0.058 -1.763
H 2.032 -2.857 0.585
H 1.017 -3.311 -0.774